Bond strengths (calculated, isolated molecules, 298.15 K, ±0.02 eV)

**O=C1NC(=O)C(C(=O)O)C1CCl**

| bond | radicals formed | bond dissociation enthalpy (eV) |
| --- | --- | --- |
| N-H | O=C1[N]C(=O)C(C(=O)O)C1CCl + [H] (hydrogen atom) | 5.370 |
| O-H | [O]C(=O)C1C(=O)NC(=O)C1CCl + [H] (hydrogen atom) | 4.905 |
| C-O | O=[C]C1C(=O)NC(=O)C1CCl + [OH] (hydroxyl radical) | 4.859 |
| C-H | O=C1NC(=O)C(C(=O)O)C1[CH]Cl + [H] (hydrogen atom) | 4.324 |
| C-H | O=C1NC(=O)C(C(=O)O)[C]1CCl + [H] (hydrogen atom) | 4.064 |
| C-H | O=C(O)[C]1C(=O)NC(=O)C1CCl + [H] (hydrogen atom) | 3.939 |
| C-C | O=C1[CH]C(CCl)C(=O)N1 + O=[C]O | 3.780 |
| C-Cl | [CH2]C1C(=O)NC(=O)C1C(=O)O + [Cl] (chlorine atom) | 3.717 |
| C-C | O=C1[CH]C(C(=O)O)C(=O)N1 + [CH2]Cl | 3.712 |

**O=C1NC(=O)C(C(F)(F)F)C1CF**

| bond | radicals formed | bond dissociation enthalpy (eV) |
| --- | --- | --- |
| C-F | O=C1NC(=O)C([C](F)F)C1CF + [F] (fluorine atom) | 5.487 |
| N-H | O=C1[N]C(=O)C(C(F)(F)F)C1CF + [H] (hydrogen atom) | 5.369 |
| C-F | [CH2]C1C(=O)NC(=O)C1C(F)(F)F + [F] (fluorine atom) | 4.904 |
| C-H | O=C1NC(=O)C(C(F)(F)F)C1[CH]F + [H] (hydrogen atom) | 4.399 |
| C-H | O=C1NC(=O)C(CF)[C]1C(F)(F)F + [H] (hydrogen atom) | 4.283 |
| C-H | O=C1NC(=O)C(C(F)(F)F)[C]1CF + [H] (hydrogen atom) | 4.152 |
| C-C | O=C1[CH]C(CF)C(=O)N1 + F[C](F)F | 3.993 |
| C-C | O=C1[CH]C(C(F)(F)F)C(=O)N1 + [CH2]F | 3.822 |

**O=C1NC(=O)C(C(F)(F)F)C1c1ccccc1**

| bond | radicals formed | bond dissociation enthalpy (eV) |
| --- | --- | --- |
| C-F | O=C1NC(=O)C(c2ccccc2)C1[C](F)F + [F] (fluorine atom) | 5.487 |
| N-H | O=C1[N]C(=O)C(C(F)(F)F)C1c1ccccc1 + [H] (hydrogen atom) | 5.355 |
| C-H | O=C1NC(=O)C(C(F)(F)F)C1c1cc[c]cc1 + [H] (hydrogen atom) | 4.911 |
| C-H | O=C1NC(=O)C(C(F)(F)F)C1c1c[c]ccc1 + [H] (hydrogen atom) | 4.904 |
| C-H | O=C1NC(=O)C(C(F)(F)F)C1c1[c]cccc1 + [H] (hydrogen atom) | 4.860 |
| C-C | O=C1[CH]C(C(F)(F)F)C(=O)N1 + [c]1ccccc1 (phenyl radical) | 4.247 |
| C-H | O=C1NC(=O)C(c2ccccc2)[C]1C(F)(F)F + [H] (hydrogen atom) | 4.208 |
| C-C | O=C1[CH]C(c2ccccc2)C(=O)N1 + F[C](F)F | 3.926 |
| C-H | O=C1NC(=O)C(C(F)(F)F)[C]1c1ccccc1 + [H] (hydrogen atom) | 3.615 |